## Conformers of CC(C)n1cnc(N(C)c2snnc2C(=O)Nc2nnon2)n1, computed (gas phase, atoms numbered as in the SMILES, hydrogens last, ±0.004 eV)

| conformer | shape | relative energy (eV) |
| --- | --- | --- |
| 1 | C1-C2-N4-C5 119°; N6-C7-N8-C9 168°; C7-N8-C10-S11 19°; N13-C14-C15-O16 -162°; C14-C15-N17-C18 -175° | 0.000 |
| 2 | C1-C2-N4-C5 120°; N6-C7-N8-C9 -10°; C7-N8-C10-S11 17°; N13-C14-C15-O16 -160°; C14-C15-N17-C18 -176° | 0.004 |
| 3 | C1-C2-N4-C5 12°; N6-C7-N8-C9 169°; C7-N8-C10-S11 20°; N13-C14-C15-O16 -163°; C14-C15-N17-C18 -175° | 0.024 |
| 4 | C1-C2-N4-C5 -115°; N6-C7-N8-C9 -9°; C7-N8-C10-S11 17°; N13-C14-C15-O16 -158°; C14-C15-N17-C18 -173° | 0.048 |